## Calculated conformers (isolated molecules, atoms numbered as in the SMILES, hydrogens last, ±0.004 eV)

### C=CC[P@H][SiH3]

conformer,shape,energy above the lowest (eV)
1,C1-C2-C3-P4 -113°; C2-C3-P4-Si5 47°,0.000
2,C1-C2-C3-P4 113°; C2-C3-P4-Si5 -73°,0.012
3,C1-C2-C3-P4 -115°; C2-C3-P4-Si5 171°,0.022
4,C1-C2-C3-P4 110°; C2-C3-P4-Si5 58°,0.028
5,C1-C2-C3-P4 -105°; C2-C3-P4-Si5 -69°,0.046

### C=CC[P@H]c1cccs1

conformer,shape,energy above the lowest (eV)
1,C1-C2-C3-P4 -109°; C2-C3-P4-C5 52°; C3-P4-C5-C6 96°,0.000
2,C1-C2-C3-P4 -110°; C2-C3-P4-C5 172°; C3-P4-C5-C6 117°,0.008
3,C1-C2-C3-P4 109°; C2-C3-P4-C5 52°; C3-P4-C5-C6 98°,0.008
4,C1-C2-C3-P4 -108°; C2-C3-P4-C5 -66°; C3-P4-C5-C6 116°,0.014
5,C1-C2-C3-P4 106°; C2-C3-P4-C5 -75°; C3-P4-C5-C6 -70°,0.041

### C=C[P@H]C

conformer,shape,energy above the lowest (eV)
1,C1-C2-P3-C4 -131°,0.000
2,C1-C2-P3-C4 113°,0.021

### C=C[P@H]CCC#N

conformer,shape,energy above the lowest (eV)
1,C1-C2-P3-C4 105°; C2-P3-C4-C5 -46°; P3-C4-C5-C6 -60°,0.000
2,C1-C2-P3-C4 111°; C2-P3-C4-C5 -54°; P3-C4-C5-C6 178°,0.018
3,C1-C2-P3-C4 -123°; C2-P3-C4-C5 76°; P3-C4-C5-C6 -180°,0.022
4,C1-C2-P3-C4 -113°; C2-P3-C4-C5 -41°; P3-C4-C5-C6 -58°,0.029
5,C1-C2-P3-C4 -74°; C2-P3-C4-C5 -52°; P3-C4-C5-C6 178°,0.065